Conformers, computed (isolated molecules, atoms numbered as in the SMILES, hydrogens last, ±0.4 kJ/mol):

**COC[C@@H](Br)C(=O)O**

{"conformer": "1", "shape": "C1-O2-C3-C4 171°; O2-C3-C4-Br5 174°; C3-C4-C6-O7 -32°; C4-C6-O8-H15 178°", "relative_energy_kj_per_mol": 0.00}
{"conformer": "2", "shape": "C1-O2-C3-C4 175°; O2-C3-C4-Br5 179°; C3-C4-C6-O7 135°; C4-C6-O8-H15 -179°", "relative_energy_kj_per_mol": 2.11}
{"conformer": "3", "shape": "C1-O2-C3-C4 -73°; O2-C3-C4-Br5 -174°; C3-C4-C6-O7 121°; C4-C6-O8-H15 178°", "relative_energy_kj_per_mol": 4.56}
{"conformer": "4", "shape": "C1-O2-C3-C4 -179°; O2-C3-C4-Br5 -62°; C3-C4-C6-O7 135°; C4-C6-O8-H15 5°; hydrogen bond O8-H···O2 1.82 Å", "relative_energy_kj_per_mol": 6.36}
{"conformer": "5", "shape": "C1-O2-C3-C4 84°; O2-C3-C4-Br5 164°; C3-C4-C6-O7 -32°; C4-C6-O8-H15 177°", "relative_energy_kj_per_mol": 6.91}

15
COC[C@@H](Br)C(=O)O conformer 1, 0.00 kJ/mol
C -1.961 -0.366 1.356
O -0.912 -0.666 0.461
C -0.636 0.415 -0.396
C 0.631 0.050 -1.128
Br 0.995 1.390 -2.489
C 1.822 0.028 -0.198
O 1.957 0.738 0.759
O 2.728 -0.885 -0.587
H -2.885 -0.142 0.816
H -1.702 0.488 1.987
H -2.114 -1.243 1.978
H -1.450 0.571 -1.110
H -0.476 1.337 0.170
H 0.535 -0.896 -1.649
H 3.468 -0.819 0.029

15
COC[C@@H](Br)C(=O)O conformer 2, 2.11 kJ/mol
C 1.191 -1.901 0.656
O 0.067 -1.149 0.253
C 0.095 0.152 0.788
C -1.078 0.884 0.176
Br -1.132 2.689 0.890
C -1.010 0.973 -1.330
O -1.941 0.765 -2.057
O 0.214 1.319 -1.764
H 1.094 -2.886 0.213
H 1.230 -1.997 1.745
H 2.117 -1.435 0.309
H -0.009 0.136 1.877
H 1.027 0.664 0.532
H -2.022 0.421 0.438
H 0.158 1.366 -2.726

15
COC[C@@H](Br)C(=O)O conformer 3, 4.56 kJ/mol
C 1.429 0.895 -1.233
O 0.042 0.612 -1.250
C -0.605 0.912 -0.039
C -0.240 -0.096 1.046
Br -1.320 0.262 2.618
C -0.446 -1.516 0.577
O 0.431 -2.337 0.544
O -1.702 -1.745 0.170
H 1.977 0.210 -0.583
H 1.787 0.771 -2.250
H 1.611 1.924 -0.909
H -1.673 0.857 -0.231
H -0.354 1.918 0.311
H 0.790 -0.007 1.371
H -1.728 -2.659 -0.141

15
COC[C@@H](Br)C(=O)O conformer 4, 6.36 kJ/mol
C 0.516 -1.401 -1.675
O 0.204 -0.238 -0.930
C 0.542 -0.372 0.433
C 0.165 0.891 1.175
Br 1.168 2.407 0.476
C -1.318 1.247 1.137
O -1.905 1.592 2.123
O -1.919 1.147 -0.052
H 1.589 -1.600 -1.637
H -0.026 -2.268 -1.290
H 0.218 -1.213 -2.701
H 1.614 -0.556 0.542
H -0.005 -1.214 0.876
H 0.449 0.808 2.218
H -1.292 0.770 -0.694

**O=Cc1cc(Br)on1**

{"conformer": "1", "shape": "O1-C2-C3-C4 0°", "relative_energy_kj_per_mol": 0.00}
{"conformer": "2", "shape": "O1-C2-C3-C4 -180°", "relative_energy_kj_per_mol": 18.96}

10
O=Cc1cc(Br)on1 conformer 1, 0.00 kJ/mol
O 2.285 1.225 0.659
C 1.250 0.908 1.194
C 0.169 0.211 0.468
C 0.127 -0.197 -0.889
C -1.093 -0.775 -0.977
Br -1.983 -1.582 -2.378
O -1.744 -0.732 0.199
N -0.928 -0.098 1.121
H 1.043 1.115 2.253
H 0.875 -0.077 -1.649

10
O=Cc1cc(Br)on1 conformer 2, 18.96 kJ/mol
O 2.330 -1.564 -0.822
C 1.180 -1.234 -0.951
C 0.489 -0.249 -0.080
C -0.863 0.171 -0.185
C -0.976 1.058 0.832
Br -2.388 2.085 1.430
O 0.182 1.178 1.497
N 1.119 0.340 0.912
H 0.544 -1.655 -1.747
H -1.617 -0.131 -0.888

**O=C(CCc1csnn1)c1cnncc1NO**

{"conformer": "1", "shape": "O1-C2-C3-C4 7°; C2-C3-C4-C5 72°; C3-C4-C5-C6 -107°; O1-C2-C10-C11 -180°; C14-C15-N16-O17 25°; hydrogen bond N16-H···O1 1.95 Å", "relative_energy_kj_per_mol": 0.00}
{"conformer": "2", "shape": "O1-C2-C3-C4 7°; C2-C3-C4-C5 73°; C3-C4-C5-C6 -101°; O1-C2-C10-C11 -179°; C14-C15-N16-O17 25°; hydrogen bond N16-H···O1 1.95 Å", "relative_energy_kj_per_mol": 0.08}
{"conformer": "3", "shape": "O1-C2-C3-C4 -2°; C2-C3-C4-C5 -178°; C3-C4-C5-C6 -124°; O1-C2-C10-C11 -177°; C14-C15-N16-O17 24°; hydrogen bond N16-H···O1 1.94 Å", "relative_energy_kj_per_mol": 2.70}
{"conformer": "4", "shape": "O1-C2-C3-C4 76°; C2-C3-C4-C5 67°; C3-C4-C5-C6 -102°; O1-C2-C10-C11 -173°; C14-C15-N16-O17 23°; hydrogen bond N16-H···O1 1.92 Å", "relative_energy_kj_per_mol": 3.60}
{"conformer": "5", "shape": "O1-C2-C3-C4 98°; C2-C3-C4-C5 177°; C3-C4-C5-C6 114°; O1-C2-C10-C11 177°; C14-C15-N16-O17 -24°; hydrogen bond N16-H···O1 1.93 Å", "relative_energy_kj_per_mol": 7.06}

**COC(=O)CC(C)(C)COCC(=O)c1nnns1**

{"conformer": "1", "shape": "C1-O2-C3-O4 1°; O2-C3-C5-C6 108°; C3-C5-C6-C7 -171°; C5-C6-C9-O10 -180°; C6-C9-O10-C11 -177°", "relative_energy_kj_per_mol": 0.00}
{"conformer": "2", "shape": "C1-O2-C3-O4 1°; O2-C3-C5-C6 104°; C3-C5-C6-C7 -54°; C5-C6-C9-O10 63°; C6-C9-O10-C11 -173°", "relative_energy_kj_per_mol": 0.05}
{"conformer": "3", "shape": "C1-O2-C3-O4 -1°; O2-C3-C5-C6 -105°; C3-C5-C6-C7 -70°; C5-C6-C9-O10 59°; C6-C9-O10-C11 -175°", "relative_energy_kj_per_mol": 0.43}
{"conformer": "4", "shape": "C1-O2-C3-O4 0°; O2-C3-C5-C6 178°; C3-C5-C6-C7 -61°; C5-C6-C9-O10 59°; C6-C9-O10-C11 176°", "relative_energy_kj_per_mol": 1.62}
{"conformer": "5", "shape": "C1-O2-C3-O4 0°; O2-C3-C5-C6 111°; C3-C5-C6-C7 -54°; C5-C6-C9-O10 59°; C6-C9-O10-C11 -176°", "relative_energy_kj_per_mol": 1.90}

**CC[C@@H]1CC[C@@]2(O)NCCC[C@H]12**

{"conformer": "1", "shape": "C1-C2-C3-C4 -66°; C5-C6-O7-H23 -166°; C5 on C6 equatorial; O7 on C6 axial; C3 on C12 equatorial", "relative_energy_kj_per_mol": 0.00}
{"conformer": "2", "shape": "C1-C2-C3-C4 -64°; C5-C6-O7-H23 -44°; C5 on C6 equatorial; O7 on C6 axial; C3 on C12 equatorial", "relative_energy_kj_per_mol": 3.25}
{"conformer": "3", "shape": "C1-C2-C3-C4 -162°; C5-C6-O7-H23 58°; C5 on C6 equatorial; O7 on C6 axial; C3 on C12 equatorial", "relative_energy_kj_per_mol": 5.30}
{"conformer": "4", "shape": "C1-C2-C3-C4 -161°; C5-C6-O7-H23 -43°; C5 on C6 equatorial; O7 on C6 axial; C3 on C12 equatorial", "relative_energy_kj_per_mol": 8.12}
{"conformer": "5", "shape": "C1-C2-C3-C4 56°; C5-C6-O7-H23 57°; C5 on C6 equatorial; O7 on C6 axial; C3 on C12 equatorial", "relative_energy_kj_per_mol": 13.43}

**CC[C@@H]1CC[C@]2(O)NCCC[C@@H]12**

{"conformer": "1", "shape": "C1-C2-C3-C4 -65°; C5-C6-O7-H23 -77°; C5 on C6 equatorial; O7 on C6 axial; C3 on C12 equatorial", "relative_energy_kj_per_mol": 0.00}
{"conformer": "2", "shape": "C1-C2-C3-C4 68°; C5-C6-O7-H23 -77°; C5 on C6 equatorial; O7 on C6 axial; C3 on C12 equatorial", "relative_energy_kj_per_mol": 4.33}
{"conformer": "3", "shape": "C1-C2-C3-C4 -180°; C5-C6-O7-H23 -76°; C5 on C6 equatorial; O7 on C6 axial; C3 on C12 equatorial", "relative_energy_kj_per_mol": 4.82}